Electron affinities of radicals (calculated, isolated molecules, 298.15 K, ±2 kJ/mol)

radical	anion	electron affinity (kJ/mol)
C#CC1CCC[C](C(C)=O)C1	C#CC1CCC[C-](C(C)=O)C1	163
C=CC(CF)OC=C[CH]C(=O)O	C=CC(CF)OC=C[CH-]C(=O)O	166
C#CC1CCCC(C([CH2])=O)C1	C#CC1CCCC(C([CH2-])=O)C1	194
CC(=O)O[CH]C(=O)c1cccc(N(C)C)c1	CC(=O)O[CH-]C(=O)c1cccc(N(C)C)c1	201
[CH2]C(=O)OCC(=O)c1cccc(N(C)C)c1	[CH2-]C(=O)OCC(=O)c1cccc(N(C)C)c1	223
[C]#CC1CCCC(C(C)=O)C1	[C-]#CC1CCCC(C(C)=O)C1	301
C=CC(CF)OC=CCC([O])=O	C=CC(CF)OC=CCC(=O)[O-]	347